## Isomers (calculated, gas phase, 298.15 K, machine-learned potential, ±1.3 kJ/mol)

### C7H16Si2

{"isomer": "C=C([SiH3])/C=C/[Si](C)(C)C", "delta_h_relative_to_the_lowest_isomer_listed_kj_per_mol": 0}
{"isomer": "C[Si](C)(C)C1=C[C@H]([SiH3])C1", "delta_h_relative_to_the_lowest_isomer_listed_kj_per_mol": 40}
{"isomer": "CC#CC[SiH2][Si](C)(C)C", "delta_h_relative_to_the_lowest_isomer_listed_kj_per_mol": 49}

### C5H3BrF3NO2

{"isomer": "O=C1NC(=O)[C@@H](Br)[C@H]1C(F)(F)F", "delta_h_relative_to_the_lowest_isomer_listed_kj_per_mol": 13}
{"isomer": "O=C1NC(=O)[C@H](C(F)(F)F)[C@H]1Br", "delta_h_relative_to_the_lowest_isomer_listed_kj_per_mol": 0}